Relaxed molecules: calculated positions (bohr); atoms in the order of the SMILES, hydrogens last

28
C13H13NO
N 4.742 4.864 -6.882
C 3.219 4.591 -5.339
C 1.350 4.191 -3.345
C 2.546 3.018 -1.001
C 3.641 0.366 -1.290
C 3.523 -0.700 1.406
C 0.990 0.213 2.458
C -1.283 -1.447 1.893
C -1.162 -3.554 0.320
C -3.313 -4.993 -0.161
C -5.612 -4.341 0.921
C -5.751 -2.235 2.493
C -3.608 -0.801 2.970
C 0.612 2.760 1.125
O -0.965 4.320 1.636
H -0.130 2.954 -4.072
H 0.472 5.988 -2.858
H 4.011 4.291 -0.282
H 5.543 0.372 -2.069
H 2.442 -0.736 -2.555
H 3.742 -2.744 1.481
H 5.049 0.119 2.524
H 1.051 0.556 4.487
H 0.604 -4.107 -0.540
H -3.180 -6.625 -1.384
H -7.278 -5.457 0.546
H -7.530 -1.712 3.347
H -3.728 0.846 4.173

SMILES: N#CC[C@@H]1CC[C@H](c2ccccc2)C1=O

27
C11H12ClNOS
C 4.050 -4.456 -4.777
S 0.928 -3.209 -4.339
O -0.210 -4.666 -2.218
C 1.785 -0.111 -3.158
C 3.346 0.003 -0.741
C 1.957 -0.938 1.611
Cl 4.101 -0.670 4.237
C -0.439 0.502 2.126
C -2.757 -0.663 1.680
C -4.997 0.660 2.034
C -4.918 3.168 2.837
C -7.225 4.545 3.210
N -9.083 5.663 3.509
C -2.599 4.348 3.290
C -0.377 3.013 2.934
H 4.997 -4.607 -2.960
H 5.101 -3.255 -6.075
H 3.807 -6.326 -5.590
H -0.023 0.852 -2.920
H 2.777 0.803 -4.719
H 3.883 1.972 -0.426
H 5.099 -1.056 -0.941
H 1.532 -2.937 1.433
H -2.796 -2.595 1.016
H -6.798 -0.237 1.693
H -2.559 6.287 3.927
H 1.419 3.908 3.325

SMILES: C[S@@](=O)CC[C@@H](Cl)c1ccc(C#N)cc1

20
C10H9N
C -1.876 4.834 -0.958
C -0.147 2.802 0.012
C 2.091 3.416 1.264
C 3.713 1.533 2.113
C 3.111 -0.987 1.716
C 0.876 -1.656 0.468
C 0.390 -4.355 0.133
C -1.545 -5.566 -0.990
C -3.672 -4.409 -2.171
N -5.428 -3.542 -3.151
C -0.738 0.267 -0.368
H -1.694 6.555 0.152
H -1.423 5.298 -2.915
H -3.840 4.224 -0.902
H 2.560 5.382 1.581
H 5.438 2.029 3.086
H 4.368 -2.458 2.378
H 1.837 -5.571 0.918
H -1.542 -7.607 -1.042
H -2.480 -0.191 -1.325

SMILES: Cc1cccc(/C=C\C#N)c1

16
C5H9BrO
C -2.310 -4.691 0.841
C -1.814 -2.278 1.362
C -2.280 -0.158 -0.459
C 0.174 1.114 -1.182
Br -0.549 3.648 -3.898
O 1.215 2.243 0.895
C 3.730 3.101 0.534
H -1.945 -6.168 2.201
H -3.112 -5.244 -0.957
H -1.013 -1.771 3.176
H -3.502 1.276 0.374
H -3.188 -0.864 -2.164
H 1.495 -0.168 -2.113
H 4.390 3.771 2.355
H 3.773 4.634 -0.840
H 4.933 1.557 -0.121

SMILES: C=CC[C@@H](Br)OC

24
C11H9NO3
N -3.716 -3.128 9.160
C -3.199 -2.872 7.048
C -2.558 -2.553 4.434
C -4.353 -3.069 2.572
C -3.725 -2.737 0.050
C -1.321 -1.910 -0.631
C -0.643 -1.624 -3.383
O 1.368 0.123 -3.725
C 0.693 2.560 -3.551
C 2.276 4.407 -2.857
C 4.849 3.976 -1.919
O 5.770 1.985 -1.300
O 6.134 6.179 -1.753
C 0.468 -1.396 1.233
C -0.151 -1.712 3.763
H -6.217 -3.704 3.109
H -5.124 -3.114 -1.395
H -2.294 -1.037 -4.478
H 0.047 -3.402 -4.149
H -1.239 2.990 -4.097
H 1.619 6.332 -2.961
H 7.778 5.749 -1.092
H 2.325 -0.733 0.697
H 1.222 -1.311 5.221

SMILES: N#Cc1ccc(CO/C=C\C(=O)O)cc1

22
C8H9F3OS
C 0.028 -5.897 -0.066
C 0.546 -3.729 1.098
C 2.899 -2.245 0.603
S 2.274 0.791 -0.894
C -0.113 2.049 1.044
C -2.185 3.156 0.110
C -2.902 3.260 -2.572
C -4.102 5.528 -3.618
O -5.577 3.358 -3.028
C 4.516 -1.979 2.964
F 3.306 -0.755 4.820
F 6.659 -0.743 2.508
F 5.139 -4.259 3.860
H 1.320 -6.712 -1.424
H -1.707 -6.903 0.308
H -0.771 -2.934 2.445
H 4.076 -3.234 -0.769
H 0.251 2.071 3.053
H -3.478 4.070 1.407
H -1.873 2.034 -3.847
H -3.901 5.932 -5.613
H -4.409 7.141 -2.396

SMILES: C=C[C@@H](S/C=C\[C@@H]1CO1)C(F)(F)F